Conformers, calculated (isolated molecules, atoms numbered as in the SMILES, hydrogens last, ±0.1 kcal/mol)

N[C@@H]1CCC[C@H](Br)O1

conformer,shape,ΔE (kcal/mol)
1,H9-N1-C2-C3 180°; N1 on C2 axial; Br7 on C6 axial,0.00
2,H9-N1-C2-C3 179°; N1 on C2 equatorial; Br7 on C6 equatorial,0.95
3,H9-N1-C2-C3 61°,2.68
4,H9-N1-C2-C3 -69°; N1 on C2 axial; Br7 on C6 axial,4.38
5,H9-N1-C2-C3 -55°; N1 on C2 equatorial; Br7 on C6 equatorial,4.96

18
N[C@@H]1CCC[C@H](Br)O1 conformer 1, 0.00 kcal/mol
N -1.1801 1.3078 -1.2259
C -0.7913 1.1139 0.1341
C 0.7179 1.1621 0.3006
C 1.3708 -0.1248 -0.1870
C 0.7765 -1.2888 0.5885
C -0.7344 -1.2943 0.4935
Br -1.2375 -2.0498 -1.3257
O -1.3387 -0.0957 0.7458
H -2.1862 1.2662 -1.3127
H -0.8024 0.5888 -1.8270
H -1.2635 1.8896 0.7314
H 1.0905 2.0340 -0.2332
H 0.9420 1.2923 1.3607
H 2.4487 -0.0833 -0.0373
H 1.2042 -0.2672 -1.2564
H 1.1634 -2.2499 0.2580
H 1.0174 -1.1728 1.6499
H -1.1973 -2.0280 1.1425

18
N[C@@H]1CCC[C@H](Br)O1 conformer 2, 0.95 kcal/mol
N -1.6928 -1.1255 -1.5187
C -1.0323 -0.3928 -0.4950
C -0.1404 0.6883 -1.0717
C 0.6123 1.4129 0.0379
C 1.3528 0.4122 0.9225
C 0.3679 -0.6370 1.3851
Br 1.2563 -1.9977 2.4493
O -0.2379 -1.2951 0.3119
H -2.2716 -1.8511 -1.1189
H -1.0131 -1.5720 -2.1203
H -1.7892 0.0517 0.1620
H -0.7520 1.3783 -1.6512
H 0.5670 0.2100 -1.7545
H -0.0993 1.9779 0.6464
H 1.3122 2.1345 -0.3813
H 1.8038 0.8998 1.7857
H 2.1429 -0.0860 0.3594
H -0.3865 -0.2085 2.0514

18
N[C@@H]1CCC[C@H](Br)O1 conformer 3, 2.68 kcal/mol
N -1.8421 1.4876 0.8703
C -0.9341 0.7580 0.0554
C -0.8636 -0.6967 0.4665
C 0.1008 -1.4901 -0.4259
C 1.1636 -0.5763 -1.0425
C 1.4722 0.5989 -0.1490
Br 2.3216 -0.0998 1.5494
O 0.3835 1.3821 0.1283
H -1.5441 1.4551 1.8367
H -1.8725 2.4583 0.5908
H -1.2601 0.8490 -0.9836
H -0.5332 -0.7321 1.5052
H -1.8700 -1.1078 0.4251
H -0.4454 -1.9869 -1.2266
H 0.5813 -2.2668 0.1650
H 2.0799 -1.1185 -1.2633
H 0.7968 -0.1504 -1.9808
H 2.2655 1.2366 -0.5210

18
N[C@@H]1CCC[C@H](Br)O1 conformer 4, 4.38 kcal/mol
N -1.8327 0.0569 -0.8669
C -0.4430 0.3147 -1.1894
C 0.3863 -0.9261 -0.9075
C 0.4966 -1.1630 0.5919
C 1.1171 0.0729 1.2225
C 0.3264 1.3190 0.8828
Br -1.2778 1.4262 2.0731
O 0.0059 1.4535 -0.4538
H -2.2196 -0.6069 -1.5250
H -2.3665 0.9132 -0.9379
H -0.2915 0.6398 -2.2220
H -0.0759 -1.7738 -1.4153
H 1.3807 -0.7875 -1.3369
H 1.1119 -2.0379 0.7972
H -0.4926 -1.3372 1.0145
H 1.2017 -0.0116 2.3032
H 2.1225 0.2202 0.8155
H 0.8508 2.2275 1.1540

N[C@@H]1CCC[C@@H](C(=O)O)O1

conformer,shape,ΔE (kcal/mol)
1,H11-N1-C2-C3 -165°; C5-C6-C7-O8 -55°; C6-C7-O9-H21 -1°; N1 on C2 axial; C7 on C6 equatorial; hydrogen bond O9-H···O10 1.88 Å,0.00
2,H11-N1-C2-C3 54°; C5-C6-C7-O8 109°; C6-C7-O9-H21 178°; N1 on C2 axial; C7 on C6 equatorial,1.89
3,H11-N1-C2-C3 -169°; C5-C6-C7-O8 114°; C6-C7-O9-H21 179°; N1 on C2 axial; C7 on C6 equatorial,2.31
4,H11-N1-C2-C3 61°; C5-C6-C7-O8 -75°; C6-C7-O9-H21 -178°,3.49
5,H11-N1-C2-C3 57°; C5-C6-C7-O8 -37°; C6-C7-O9-H21 -4°; hydrogen bond O9-H···O10 1.94 Å,4.13

N[C@@H]1CCC[C@@H](C(F)(F)F)O1

conformer,shape,ΔE (kcal/mol)
1,H12-N1-C2-C3 -180°; C5-C6-C7-F8 179°; N1 on C2 equatorial; C7 on C6 axial,0.00
2,H12-N1-C2-C3 -169°; C5-C6-C7-F8 60°; N1 on C2 axial; C7 on C6 equatorial,0.45
3,H12-N1-C2-C3 -179°; C5-C6-C7-F8 -176°,2.23
4,H12-N1-C2-C3 180°; C5-C6-C7-F8 58°,3.82
5,H12-N1-C2-C3 -165°; C5-C6-C7-F8 -57°,3.93

N[C@@H]1CCC[C@H](C(F)(F)F)O1

conformer,shape,ΔE (kcal/mol)
1,H12-N1-C2-C3 60°; C5-C6-C7-F8 -59°; N1 on C2 equatorial; C7 on C6 equatorial,0.00
2,H12-N1-C2-C3 -54°; C5-C6-C7-F8 -60°; N1 on C2 equatorial; C7 on C6 equatorial,3.87
3,H12-N1-C2-C3 -77°; C5-C6-C7-F8 59°; N1 on C2 equatorial; C7 on C6 equatorial,4.69
4,H12-N1-C2-C3 59°; C5-C6-C7-F8 -55°,5.14
5,H12-N1-C2-C3 179°; C5-C6-C7-F8 58°,6.32

N[C@@H]1CCC[C@@H](C2CC2)O1

conformer,shape,ΔE (kcal/mol)
1,H11-N1-C2-C3 61°; C5-C6-C7-C8 -156°,0.00
2,H11-N1-C2-C3 -61°; C5-C6-C7-C8 -94°; N1 on C2 equatorial; C7 on C6 axial,0.14
3,H11-N1-C2-C3 54°; C5-C6-C7-C8 -94°; N1 on C2 equatorial; C7 on C6 axial,0.67
4,H11-N1-C2-C3 -166°; C5-C6-C7-C8 -155°,0.72
5,H11-N1-C2-C3 62°; C5-C6-C7-C8 39°,1.02

N[C@@H]1CCC[C@H](C2CC2)O1

conformer,shape,ΔE (kcal/mol)
1,H11-N1-C2-C3 61°; C5-C6-C7-C8 156°; N1 on C2 equatorial; C7 on C6 equatorial,0.00
2,H11-N1-C2-C3 179°; C5-C6-C7-C8 -155°; N1 on C2 equatorial; C7 on C6 equatorial,0.14
3,H11-N1-C2-C3 179°; C5-C6-C7-C8 -41°; N1 on C2 equatorial; C7 on C6 equatorial,1.55
4,H11-N1-C2-C3 -59°; C5-C6-C7-C8 86°; N1 on C2 equatorial; C7 on C6 equatorial,3.60
5,H11-N1-C2-C3 -174°; C5-C6-C7-C8 -85°; N1 on C2 equatorial; C7 on C6 equatorial,3.63